**Conformers (computed, isolated molecules, atoms numbered as in the SMILES, hydrogens last, machine-learned potential, ±0.4 kJ/mol)**

**CCCOC(=O)c1cccc([N+](=O)[O-])c1**

| conformer | shape | energy above the lowest (kJ/mol) |
| --- | --- | --- |
| 1 | C1-C2-C3-O4 -63°; C2-C3-O4-C5 179°; C3-O4-C5-O6 0°; O4-C5-C7-C8 -179°; C10-C11-N12-O13 1° | 0.0 |
| 2 | C1-C2-C3-O4 -180°; C2-C3-O4-C5 180°; C3-O4-C5-O6 0°; O4-C5-C7-C8 180°; C10-C11-N12-O13 1° | 0.8 |
| 3 | C1-C2-C3-O4 177°; C2-C3-O4-C5 84°; C3-O4-C5-O6 2°; O4-C5-C7-C8 -179°; C10-C11-N12-O13 179° | 0.9 |
| 4 | C1-C2-C3-O4 63°; C2-C3-O4-C5 -179°; C3-O4-C5-O6 0°; O4-C5-C7-C8 -1°; C10-C11-N12-O13 1° | 2.1 |
| 5 | C1-C2-C3-O4 -180°; C2-C3-O4-C5 -180°; C3-O4-C5-O6 0°; O4-C5-C7-C8 0°; C10-C11-N12-O13 180° | 2.6 |

**C#C[C@H]1C[C@H]2[C@H](CCC[C@@]2(F)Cl)[C@H](CN)N1**

| conformer | shape | energy above the lowest (kJ/mol) |
| --- | --- | --- |
| 1 | C6-C13-C14-N15 174°; C13-C14-N15-H32 170°; C2 on C3 axial; C10 on C5 equatorial; C7 on C6 axial; C14 on C13 equatorial; C4 on C5 axial; C13 on C6 equatorial; F11 on C10 axial; Cl12 on C10 equatorial | 0.0 |
| 2 | C6-C13-C14-N15 55°; C13-C14-N15-H32 65°; C2 on C3 axial; C10 on C5 equatorial; C7 on C6 axial; C14 on C13 equatorial; C4 on C5 axial; C13 on C6 equatorial; F11 on C10 axial; Cl12 on C10 equatorial | 7.3 |
| 3 | C6-C13-C14-N15 -71°; C13-C14-N15-H32 -162°; C2 on C3 axial; C10 on C5 equatorial; C7 on C6 axial; C14 on C13 equatorial; C4 on C5 axial; C13 on C6 equatorial; F11 on C10 axial; Cl12 on C10 equatorial | 14.6 |
| 4 | C6-C13-C14-N15 -98°; C13-C14-N15-H32 53°; C2 on C3 axial; C10 on C5 equatorial; C7 on C6 axial; C14 on C13 equatorial; C4 on C5 axial; C13 on C6 equatorial; F11 on C10 axial; Cl12 on C10 equatorial | 19.5 |
| 5 | C6-C13-C14-N15 172°; C13-C14-N15-H32 -72° | 34.3 |

**CO[C@H]1CCC[C@@H](Cc2ccccc2)O1**

| conformer | shape | energy above the lowest (kJ/mol) |
| --- | --- | --- |
| 1 | C1-O2-C3-C4 174°; C6-C7-C8-C9 -67°; C7-C8-C9-C10 102°; O2 on C3 equatorial; C8 on C7 equatorial | 0.0 |
| 2 | C1-O2-C3-C4 -59°; C6-C7-C8-C9 58°; C7-C8-C9-C10 -100°; O2 on C3 equatorial; C8 on C7 equatorial | 9.9 |
| 3 | C1-O2-C3-C4 -60°; C6-C7-C8-C9 -63°; C7-C8-C9-C10 -78°; O2 on C3 equatorial; C8 on C7 equatorial | 9.9 |
| 4 | C1-O2-C3-C4 174°; C6-C7-C8-C9 58°; C7-C8-C9-C10 -91° | 14.2 |

**CC(C)/C(O)=C/C(=O)CF**

| conformer | shape | energy above the lowest (kJ/mol) |
| --- | --- | --- |
| 1 | C1-C2-C4-O5 -62°; C2-C4-O5-H18 180°; C4-C6-C7-O8 0°; C6-C7-C9-F10 0°; hydrogen bond O5-H···O8 1.65 Å | 0.0 |
| 2 | C1-C2-C4-O5 170°; C2-C4-O5-H18 179°; C4-C6-C7-O8 0°; C6-C7-C9-F10 0°; hydrogen bond O5-H···O8 1.64 Å | 1.1 |
| 3 | C1-C2-C4-O5 -62°; C2-C4-O5-H18 180°; C4-C6-C7-O8 0°; C6-C7-C9-F10 -179°; hydrogen bond O5-H···O8 1.67 Å | 10.0 |
| 4 | C1-C2-C4-O5 -168°; C2-C4-O5-H18 -179°; C4-C6-C7-O8 2°; C6-C7-C9-F10 -178°; hydrogen bond O5-H···O8 1.67 Å | 11.2 |

**CC(C)/C(O)=C\C(=O)CF**

| conformer | shape | energy above the lowest (kJ/mol) |
| --- | --- | --- |
| 1 | C1-C2-C4-O5 -51°; C2-C4-O5-H18 -179°; C4-C6-C7-O8 5°; C6-C7-C9-F10 2° | 0.0 |
| 2 | C1-C2-C4-O5 -91°; C2-C4-O5-H18 -6°; C4-C6-C7-O8 -6°; C6-C7-C9-F10 2° | 4.3 |
| 3 | C1-C2-C4-O5 -116°; C2-C4-O5-H18 180°; C4-C6-C7-O8 0°; C6-C7-C9-F10 2° | 9.2 |
| 4 | C1-C2-C4-O5 34°; C2-C4-O5-H18 -6°; C4-C6-C7-O8 -8°; C6-C7-C9-F10 179° | 11.3 |
| 5 | C1-C2-C4-O5 117°; C2-C4-O5-H18 0°; C4-C6-C7-O8 0°; C6-C7-C9-F10 -3° | 15.9 |

**CC(C)[C@H](N)Cc1ccncc1**

| conformer | shape | energy above the lowest (kJ/mol) |
| --- | --- | --- |
| 1 | C1-C2-C4-N5 -168°; C2-C4-N5-H21 178°; C2-C4-C6-C7 -173°; C4-C6-C7-C8 -101° | 0.0 |
| 2 | C1-C2-C4-N5 62°; C2-C4-N5-H21 -178°; C2-C4-C6-C7 -171°; C4-C6-C7-C8 -102° | 0.1 |
| 3 | C1-C2-C4-N5 -64°; C2-C4-N5-H21 -179°; C2-C4-C6-C7 -61°; C4-C6-C7-C8 -71° | 3.2 |
| 4 | C1-C2-C4-N5 175°; C2-C4-N5-H21 178°; C2-C4-C6-C7 179°; C4-C6-C7-C8 73° | 3.3 |
| 5 | C1-C2-C4-N5 -176°; C2-C4-N5-H21 176°; C2-C4-C6-C7 67°; C4-C6-C7-C8 -88° | 6.3 |